**Tautomeric equilibria (computed, gas phase, 298.15 K, ±0.3 kcal/mol)**

{"tautomer_a": "CC(=O)C=CBr", "tautomer_b": "C=C(O)C=CBr", "delta_h_a_to_b_kcal_per_mol": 9.4, "delta_g_a_to_b_kcal_per_mol": 10.0}